Computed geometry and vibrations (gas phase, Å, at the energy minimum)

**NCC(O)(O)CS, C3H9NO2S**

16
NCC(O)(O)CS
H 0.0983 -1.8804 0.2118
O 0.5947 1.2077 -0.7549
H 0.6084 -1.2527 -1.3688
H 0.8977 0.2544 1.6305
C -0.0800 0.2376 0.0086
H 2.4241 -1.8866 0.2947
H -2.1494 1.8740 1.1762
H 0.1169 2.0363 -0.6298
O 0.0009 0.5174 1.3779
C 0.6317 -1.0749 -0.2908
N 1.9748 -0.9836 0.2729
H 2.5418 -0.3659 -0.2918
H -2.0562 -0.5747 0.2524
H -1.6666 -0.0690 -1.4025
S -2.3803 1.7794 -0.1377
C -1.5566 0.1809 -0.3487

Harmonic vibrations (cm^-1): 99, 145, 172, 263, 292, 304, 362, 371, 440, 452, 521, 604, 652, 741, 810, 819, 873, 948, 994, 1026, 1083, 1103, 1154, 1225, 1270, 1288, 1337, 1351, 1408, 1455, 1490, 1502, 1650, 2711, 3031, 3079, 3106, 3141, 3524, 3615, 3702, 3756
Zero-point energy: 3.588 eV
Entropy at 298.15 K (vibrations below 60 cm^-1 counted as 60): 370.0 J/(mol K)
Rotational constants (GHz): 4.980, 1.188, 1.185

**NCC(O)(O)F, C2H6FNO2**

12
NCC(O)(O)F
H -0.9290 1.1401 -0.8973
N 0.1151 1.2423 0.9826
C -0.3300 -0.5878 -0.4965
H -0.5138 1.0130 1.7397
C 0.7026 0.0302 0.4222
H 1.5636 0.2973 -0.1853
H -0.4117 -1.8955 -1.8551
O 0.1959 -1.6613 -1.1472
H 1.0045 -0.7174 1.1565
H 0.8278 1.8540 1.3503
F -1.3795 -1.0250 0.3192
O -0.8455 0.3101 -1.3889

Harmonic vibrations (cm^-1): 129, 235, 281, 302, 376, 426, 522, 555, 598, 647, 802, 869, 954, 1025, 1085, 1132, 1204, 1224, 1318, 1388, 1404, 1503, 1527, 1660, 3059, 3134, 3529, 3620, 3708, 3821
Zero-point energy: 2.606 eV
Entropy at 298.15 K (vibrations below 60 cm^-1 counted as 60): 328.3 J/(mol K)
Rotational constants (GHz): 5.292, 2.887, 2.856

**NCC(O)(O)c1ccccc1, C8H11NO2**

22
NCC(O)(O)c1ccccc1
H 2.4148 3.3317 -1.2346
H -1.3761 1.3399 -1.0652
C 0.4490 2.4684 -1.1981
H 2.1562 -0.7058 0.1852
H -0.3209 -0.6533 2.0658
H -1.8186 -0.0092 1.3711
H -2.6223 -2.2472 1.2342
C -0.3081 1.3406 -0.9000
C 1.6837 0.1877 -0.1946
C -1.1335 -0.8603 1.3719
O 0.2545 -2.1531 -0.0829
N -1.7482 -2.1345 1.7289
H -1.9394 -2.1846 2.7182
H -0.2118 -2.7924 0.4781
H -0.0347 3.3520 -1.5903
H -1.3245 -1.4033 -1.7414
C 0.3052 0.1935 -0.3991
C 2.4395 1.3153 -0.4966
H 3.5096 1.3002 -0.3441
C -0.5374 -1.0062 -0.0270
O -1.6619 -1.1370 -0.8817
C 1.8248 2.4577 -0.9977

Harmonic vibrations (cm^-1): 39, 100, 134, 224, 252, 297, 308, 344, 371, 377, 413, 504, 507, 563, 626, 664, 667, 713, 768, 779, 867, 871, 934, 948, 976, 997, 1009, 1018, 1045, 1054, 1090, 1099, 1132, 1173, 1195, 1214, 1254, 1316, 1335, 1348, 1354, 1407, 1462, 1484, 1499, 1533, 1633, 1648, 1654, 3036, 3114, 3180, 3189, 3200, 3207, 3216, 3526, 3617, 3670, 3820
Zero-point energy: 5.020 eV
Entropy at 298.15 K (vibrations below 60 cm^-1 counted as 60): 409.2 J/(mol K)
Rotational constants (GHz): 2.466, 0.704, 0.645

**NCC(O)(O)c1cccs1, C6H9NO2S**

19
NCC(O)(O)c1cccs1
C 1.4701 2.5249 -1.3236
H -2.2869 0.3386 0.6709
N -0.6328 -2.8518 0.4215
H -1.5442 -1.8018 -1.1398
H -1.2479 -2.8490 1.2235
O -1.3606 -0.8549 -1.2473
H -0.0550 -3.6771 0.4736
C 0.4344 1.7166 0.5811
C -0.7129 -0.4917 -0.0656
C 0.0689 0.7620 -0.3279
H 2.0337 3.1400 -2.0045
S 0.7050 1.1013 -1.8854
H 0.1302 1.6808 1.6158
O -1.6361 -0.2943 0.9874
C 0.1778 -1.6391 0.4072
H 0.9825 -1.7610 -0.3154
C 1.2398 2.7371 0.0064
H 1.6237 3.5862 0.5499
H 0.6103 -1.3666 1.3724

Harmonic vibrations (cm^-1): 46, 104, 125, 195, 259, 302, 308, 345, 378, 383, 477, 506, 547, 609, 648, 670, 716, 755, 768, 852, 869, 873, 915, 922, 965, 1041, 1062, 1095, 1098, 1129, 1186, 1249, 1262, 1327, 1348, 1388, 1406, 1454, 1491, 1500, 1579, 1650, 3040, 3115, 3215, 3229, 3252, 3526, 3618, 3663, 3819
Zero-point energy: 4.109 eV
Entropy at 298.15 K (vibrations below 60 cm^-1 counted as 60): 406.0 J/(mol K)
Rotational constants (GHz): 2.420, 0.779, 0.699

**NCCC(O)(O)Br, C3H8BrNO2**

15
NCCC(O)(O)Br
O -2.1890 0.3406 -1.1890
H -0.6446 -0.7349 1.1994
H 0.2590 0.8644 -1.6987
N 1.1581 -0.8654 1.0907
H 0.0577 -0.8642 -1.4070
H 1.3768 1.1167 0.5014
Br -1.1477 2.2419 0.5671
C -1.2055 0.3373 -0.2493
H -3.0319 0.3097 -0.7247
C 0.1348 0.1133 -0.9221
H 1.3833 -1.7895 0.7449
C 1.3221 0.1397 0.0267
H 2.2385 -0.0051 -0.5491
H 1.7855 -0.6754 1.8592
O -1.4972 -0.5290 0.7504

Harmonic vibrations (cm^-1): 69, 197, 228, 257, 271, 318, 329, 358, 391, 493, 559, 631, 827, 846, 872, 938, 985, 1022, 1095, 1122, 1168, 1225, 1301, 1331, 1380, 1406, 1432, 1472, 1515, 1545, 1656, 3034, 3042, 3118, 3130, 3343, 3509, 3598, 3806
Zero-point energy: 3.336 eV
Entropy at 298.15 K (vibrations below 60 cm^-1 counted as 60): 373.7 J/(mol K)
Rotational constants (GHz): 2.344, 1.288, 1.050

**NCCC(O)(O)F, C3H8FNO2**

15
NCCC(O)(O)F
H 1.7337 1.9330 0.6561
H 0.1455 -1.3852 0.8344
C -0.4952 -0.5432 0.5706
F -1.5015 0.5243 -1.2568
O -1.3095 -1.7071 -1.3109
C 0.0923 0.7643 1.0774
O 0.4866 -0.4212 -1.6465
H -1.1496 -1.8178 -2.2530
H -0.5410 1.5877 0.7542
H 0.0980 0.7575 2.1698
C -0.6724 -0.5571 -0.9351
N 1.4321 0.9803 0.5067
H -1.4718 -0.7107 1.0212
H 1.0435 0.2126 -1.1515
H 2.1093 0.3826 0.9633

Harmonic vibrations (cm^-1): 81, 218, 238, 276, 300, 339, 398, 483, 542, 557, 625, 779, 792, 870, 903, 966, 992, 1040, 1101, 1130, 1186, 1222, 1300, 1331, 1383, 1415, 1434, 1478, 1519, 1548, 1657, 3030, 3067, 3112, 3128, 3477, 3508, 3594, 3817
Zero-point energy: 3.400 eV
Entropy at 298.15 K (vibrations below 60 cm^-1 counted as 60): 350.7 J/(mol K)
Rotational constants (GHz): 4.388, 1.905, 1.808